**Conformers (calculated, isolated molecules, atoms numbered as in the SMILES, hydrogens last, machine-learned potential, ±0.4 kJ/mol)**

**C1CC[C@H]2[C@H]3CCC[C@@H]3[C@@]2(S[C@H]2CCSCOC2)SC1**

conformer	shape	energy above the lowest (kJ/mol)
1	C9-C10-S11-C12 74°; C10-S11-C12-C13 101°	0.00
2	C9-C10-S11-C12 88°; C10-S11-C12-C13 164°	1.85
3	C9-C10-S11-C12 74°; C10-S11-C12-C13 101°	4.93
4	C9-C10-S11-C12 70°; C10-S11-C12-C13 100°	12.74
5	C9-C10-S11-C12 175°; C10-S11-C12-C13 80°	15.77

**C1CC[C@H]2[C@H]3CCC[C@@H]3[C@@]2(S[C@@H]2CCSCOC2)SC1**

conformer	shape	energy above the lowest (kJ/mol)
1	C9-C10-S11-C12 72°; C10-S11-C12-C13 -129°	0.00
2	C9-C10-S11-C12 92°; C10-S11-C12-C13 -59°	2.43
3	C9-C10-S11-C12 74°; C10-S11-C12-C13 -129°	4.41
4	C9-C10-S11-C12 70°; C10-S11-C12-C13 -132°	5.07

**O=C(/C=C/[C@H](O)[C@H]1CO1)c1ccncc1**

conformer	shape	energy above the lowest (kJ/mol)
1	O1-C2-C3-C4 -10°; C3-C4-C5-O6 1°; C4-C5-O6-H19 -164°; C4-C5-C7-C8 89°; O1-C2-C10-C11 -15°; hydrogen bond O6-H···O9 2.18 Å	0.00
2	O1-C2-C3-C4 1°; C3-C4-C5-O6 0°; C4-C5-O6-H19 -165°; C4-C5-C7-C8 89°; O1-C2-C10-C11 -168°; hydrogen bond O6-H···O9 2.18 Å	0.30
3	O1-C2-C3-C4 6°; C3-C4-C5-O6 1°; C4-C5-O6-H19 -166°; C4-C5-C7-C8 91°; O1-C2-C10-C11 -164°; hydrogen bond O6-H···O9 2.20 Å	0.30
4	O1-C2-C3-C4 153°; C3-C4-C5-O6 -135°; C4-C5-O6-H19 -161°; C4-C5-C7-C8 85°; O1-C2-C10-C11 -30°; hydrogen bond O6-H···O9 2.17 Å	6.04
5	O1-C2-C3-C4 155°; C3-C4-C5-O6 0°; C4-C5-O6-H19 -166°; C4-C5-C7-C8 90°; O1-C2-C10-C11 -34°; hydrogen bond O6-H···O9 2.20 Å	6.14

**O=C(/C=C\[C@H](O)[C@H]1CO1)c1ccncc1**

conformer	shape	energy above the lowest (kJ/mol)
1	O1-C2-C3-C4 -23°; C3-C4-C5-O6 -152°; C4-C5-O6-H19 -162°; C4-C5-C7-C8 84°; O1-C2-C10-C11 163°; hydrogen bond O6-H···O9 2.15 Å	0.00
2	O1-C2-C3-C4 -12°; C3-C4-C5-O6 -159°; C4-C5-O6-H19 -163°; C4-C5-C7-C8 85°; O1-C2-C10-C11 -160°; hydrogen bond O6-H···O9 2.17 Å	2.16
3	O1-C2-C3-C4 24°; C3-C4-C5-O6 -75°; C4-C5-O6-H19 69°; C4-C5-C7-C8 -136°; O1-C2-C10-C11 17°; hydrogen bond O6-H···O1 1.97 Å	5.60

**CS(=O)(=O)CN(C=O)Cc1ccc([N+](=O)[O-])cc1**

conformer	shape	energy above the lowest (kJ/mol)
1	C1-S2-C5-N6 -67°; S2-C5-N6-C7 99°; C5-N6-C7-O8 -3°; C5-N6-C9-C10 -55°; N6-C9-C10-C11 -65°	0.00
2	C1-S2-C5-N6 -68°; S2-C5-N6-C7 97°; C5-N6-C7-O8 -3°; C5-N6-C9-C10 -64°; N6-C9-C10-C11 -40°	0.64
3	C1-S2-C5-N6 -68°; S2-C5-N6-C7 100°; C5-N6-C7-O8 -6°; C5-N6-C9-C10 144°; N6-C9-C10-C11 -66°	6.23
4	C1-S2-C5-N6 -59°; S2-C5-N6-C7 112°; C5-N6-C7-O8 176°; C5-N6-C9-C10 -61°; N6-C9-C10-C11 -73°	7.38

**CP(C)/C=C/C=C/C=C/C#N**

conformer	shape	energy above the lowest (kJ/mol)
1	C1-P2-C4-C5 -130°; C4-C5-C6-C7 -180°; C6-C7-C8-C9 -180°	0.00
2	C1-P2-C4-C5 -50°; C4-C5-C6-C7 -180°; C6-C7-C8-C9 180°	12.18
3	C1-P2-C4-C5 124°; C4-C5-C6-C7 18°; C6-C7-C8-C9 -180°	13.15
4	C1-P2-C4-C5 132°; C4-C5-C6-C7 1°; C6-C7-C8-C9 180°	13.41
5	C1-P2-C4-C5 130°; C4-C5-C6-C7 -179°; C6-C7-C8-C9 24°	13.61